**Computed tautomeric equilibria (gas phase, 298.15 K, from a machine-learned potential, ±0.5 kcal/mol)**

tautomer A: tautomer B; ΔH (A to B) (kcal/mol); ΔG (A to B) (kcal/mol)
- C=C(O)NC=C(S)OC(F)(F)F: CC(=O)NCC(=S)OC(F)(F)F; -27.4; -27.5
- CC(=O)NC=C(S)OC(F)(F)F: CC(=O)NCC(=S)OC(F)(F)F; -3.7; -3.2
- CC(O)=NC=C(S)OC(F)(F)F: CC(=O)NCC(=S)OC(F)(F)F; -14.9; -14.9
- CC(O)=NCC(=S)OC(F)(F)F: CC(=O)NCC(=S)OC(F)(F)F; -14.4; -15.7
- C=C(O)Oc1cc(CO)cc(CN)n1: CC(=O)Oc1cc(CO)cc(CN)n1; -20.8; -21.9
- C#CCC=C(O)CC(O)CC#N: C#CCCC(=O)CC(O)CC#N; -11.1; -10.7
- C#CCCC(O)=CC(O)CC#N: C#CCCC(=O)CC(O)CC#N; -11.0; -10.3
- C=C(O)NCN=CCC(C)(C)C: CC(=O)NCN=CCC(C)(C)C; -24.5; -25.0
- CC(O)=NCN=CCC(C)(C)C: CC(=O)NCN=CCC(C)(C)C; -14.4; -15.1